**Heats of reaction, computed (isolated molecules, 298.15 K, from a machine-learned potential, ±2 kJ/mol)**

reaction: type; reaction enthalpy (kJ/mol)
- C#CC=CN(C)C + Cl (hydrogen chloride) -> C#CCC(Cl)N(C)C: addition of hydrogen chloride to the C=C bond; -48
- C#CC=CN(C)C + Br (hydrogen bromide) -> C#CC(Br)CN(C)C: addition of hydrogen bromide to the C=C bond; -18
- C#CC=CN(C)C + [H][H] (hydrogen) -> C#CCCN(C)C: hydrogenation of the C=C bond; -84
- C#CC=CN(C)C + BrBr (bromine) -> C#CC(Br)C(Br)N(C)C: addition of bromine to the C=C bond; -91
- C#CC=CN(C)C + O (water) -> C#CCC(O)N(C)C: addition of water to the C=C bond; -26
- C#CC=CN(C)C + [H][H] (hydrogen) -> C=CC=CN(C)C: hydrogenation of the C#C bond to C=C; -173
- C#CC=CN(C)C + O (water) -> C#CC(O)CN(C)C: addition of water to the C=C bond; -3
- C#CC=CN(C)C + C=CC=C (1,3-butadiene) -> C#CC1CC=CCC1N(C)C: Diels-Alder reaction with 1,3-butadiene; -121